Calculated vibrations (gas phase, harmonic)

C[S@](=O)[C@@H](O)/C=C/F, C4H7FO2S

Harmonic vibrations (cm^-1): 64, 85, 174, 215, 218, 238, 300, 308, 373, 415, 517, 625, 676, 705, 729, 848, 941, 948, 960, 979, 1076, 1158, 1176, 1178, 1280, 1326, 1332, 1351, 1457, 1459, 1472, 1730, 3046, 3064, 3152, 3165, 3192, 3244, 3508
Zero-point energy: 291 kJ/mol
Entropy at 298.15 K (vibrations below 60 cm^-1 counted as 60): 392.4 J/(mol K)
Rotational constants (GHz): 3.803, 0.883, 0.854

C[S@](=O)[C@@H](O)/C=C\F, C4H7FO2S

Harmonic vibrations (cm^-1): 57, 69, 166, 180, 213, 245, 278, 342, 423, 431, 496, 559, 683, 704, 748, 809, 934, 947, 966, 993, 1076, 1123, 1142, 1216, 1264, 1324, 1334, 1386, 1450, 1460, 1475, 1725, 3034, 3046, 3153, 3163, 3211, 3240, 3668
Zero-point energy: 291 kJ/mol
Entropy at 298.15 K (vibrations below 60 cm^-1 counted as 60): 395.5 J/(mol K)
Rotational constants (GHz): 2.678, 1.234, 0.949

C[S@](=O)[C@H](O)/C=C/c1ccc([N+](=O)[O-])cc1, C10H11NO4S

Harmonic vibrations (cm^-1): 12, 35, 55, 61, 69, 117, 160, 188, 208, 225, 237, 266, 302, 328, 339, 383, 416, 450, 492, 516, 536, 600, 614, 642, 654, 695, 719, 720, 767, 845, 849, 850, 882, 889, 942, 962, 983, 984, 996, 1005, 1032, 1073, 1122, 1135, 1178, 1202, 1222, 1243, 1286, 1324, 1328, 1340, 1347, 1364, 1385, 1435, 1452, 1453, 1466, 1536, 1583, 1646, 1651, 1702, 3002, 3050, 3159, 3163, 3164, 3179, 3192, 3200, 3235, 3236, 3594
Zero-point energy: 530 kJ/mol
Entropy at 298.15 K (vibrations below 60 cm^-1 counted as 60): 529.0 J/(mol K)
Rotational constants (GHz): 1.704, 0.152, 0.147

C[S@](=O)[C@@H](O)/C=C\c1ccc([N+](=O)[O-])cc1, C10H11NO4S

Harmonic vibrations (cm^-1): 26, 43, 43, 63, 79, 117, 142, 195, 211, 222, 271, 280, 288, 342, 347, 414, 423, 448, 510, 524, 558, 572, 595, 635, 645, 704, 709, 755, 766, 785, 834, 862, 872, 897, 952, 964, 990, 999, 1013, 1034, 1039, 1077, 1114, 1126, 1134, 1194, 1203, 1212, 1247, 1305, 1331, 1332, 1345, 1386, 1429, 1444, 1450, 1457, 1471, 1535, 1583, 1646, 1648, 1690, 3046, 3096, 3150, 3152, 3165, 3168, 3190, 3198, 3234, 3236, 3581
Zero-point energy: 531 kJ/mol
Entropy at 298.15 K (vibrations below 60 cm^-1 counted as 60): 526.3 J/(mol K)
Rotational constants (GHz): 1.169, 0.187, 0.176

C[S@](=O)[C@H](O)/C=C/c1ccco1, C8H10O3S

Harmonic vibrations (cm^-1): 38, 52, 65, 111, 121, 214, 227, 260, 276, 309, 340, 353, 391, 526, 557, 604, 617, 636, 683, 719, 752, 769, 817, 867, 883, 899, 947, 950, 963, 989, 1032, 1065, 1092, 1111, 1152, 1188, 1205, 1244, 1290, 1300, 1313, 1328, 1352, 1427, 1444, 1460, 1471, 1532, 1609, 1708, 3014, 3049, 3159, 3162, 3170, 3190, 3260, 3271, 3294, 3590
Zero-point energy: 445 kJ/mol
Entropy at 298.15 K (vibrations below 60 cm^-1 counted as 60): 459.1 J/(mol K)
Rotational constants (GHz): 2.277, 0.335, 0.330

C[S@](=O)[C@@H](O)/C=C/c1ccco1, C8H10O3S

Harmonic vibrations (cm^-1): 40, 52, 68, 110, 135, 204, 218, 238, 265, 301, 337, 360, 456, 504, 605, 612, 630, 646, 692, 710, 749, 813, 818, 859, 881, 899, 934, 952, 960, 985, 993, 1033, 1076, 1104, 1159, 1171, 1188, 1222, 1295, 1299, 1318, 1330, 1348, 1428, 1456, 1457, 1472, 1530, 1609, 1713, 3044, 3058, 3150, 3163, 3172, 3197, 3259, 3270, 3292, 3515
Zero-point energy: 445 kJ/mol
Entropy at 298.15 K (vibrations below 60 cm^-1 counted as 60): 458.3 J/(mol K)
Rotational constants (GHz): 2.463, 0.331, 0.321